Vibrations (computed, isolated molecules, harmonic)

COc1cc(Oc2ccccc2)c(C(N)=O)c([N+](=O)[O-])c1, C14H12N2O5:

Frequencies (harmonic, cm-1): 13, 35, 39, 49, 69, 95, 103, 160, 171, 176, 186, 214, 251, 270, 277, 286, 330, 334, 357, 382, 417, 421, 496, 505, 507, 550, 567, 585, 618, 630, 659, 669, 700, 718, 732, 763, 771, 786, 806, 826, 835, 877, 897, 907, 957, 981, 1001, 1014, 1024, 1046, 1070, 1103, 1115, 1143, 1171, 1175, 1183, 1192, 1216, 1226, 1251, 1306, 1325, 1354, 1371, 1380, 1399, 1466, 1478, 1493, 1508, 1517, 1527, 1532, 1604, 1618, 1629, 1642, 1650, 1671, 1763, 3030, 3103, 3170, 3188, 3195, 3204, 3210, 3216, 3230, 3232, 3596, 3734
Zero-point energy: 6.711 eV
Entropy at 298.15 K (vibrations below 60 cm^-1 counted as 60): 582.9 J/(mol K)
Rotational constants (GHz): 0.420, 0.248, 0.180

CC(=O)OC/C(CC#N)=N/O, C6H8N2O3:

Frequencies (harmonic, cm-1): 46, 61, 91, 99, 108, 139, 236, 243, 302, 347, 370, 374, 408, 467, 495, 588, 615, 646, 689, 850, 869, 924, 960, 981, 1002, 1061, 1076, 1091, 1224, 1263, 1278, 1315, 1351, 1388, 1411, 1434, 1461, 1482, 1486, 1489, 1709, 1798, 2299, 3062, 3082, 3084, 3144, 3147, 3164, 3184, 3841
Zero-point energy: 3.920 eV
Entropy at 298.15 K (vibrations below 60 cm^-1 counted as 60): 447.2 J/(mol K)
Rotational constants (GHz): 1.839, 0.797, 0.657

C=C[C@H](CCl)O/C=C/[C@@H]1CO1, C8H11ClO2:

Frequencies (harmonic, cm-1): 36, 63, 66, 87, 115, 128, 180, 230, 261, 304, 336, 402, 430, 486, 522, 626, 674, 798, 809, 832, 842, 876, 935, 954, 960, 966, 1018, 1049, 1096, 1104, 1151, 1156, 1164, 1199, 1220, 1230, 1275, 1284, 1295, 1313, 1343, 1364, 1382, 1448, 1461, 1477, 1531, 1690, 1711, 3041, 3094, 3105, 3134, 3142, 3162, 3165, 3194, 3199, 3213, 3239
Zero-point energy: 4.809 eV
Entropy at 298.15 K (vibrations below 60 cm^-1 counted as 60): 462.1 J/(mol K)
Rotational constants (GHz): 1.513, 0.432, 0.370

C=C[C@H](CCl)O/C=C\[C@H]1CO1, C8H11ClO2:

Frequencies (harmonic, cm-1): 17, 47, 68, 72, 74, 122, 181, 241, 276, 292, 344, 376, 439, 520, 564, 652, 692, 759, 798, 828, 840, 894, 931, 937, 959, 960, 1017, 1039, 1090, 1099, 1139, 1157, 1158, 1171, 1201, 1235, 1269, 1281, 1283, 1315, 1342, 1368, 1384, 1464, 1475, 1477, 1530, 1693, 1725, 3029, 3094, 3106, 3146, 3161, 3164, 3166, 3169, 3201, 3207, 3242
Zero-point energy: 4.803 eV
Entropy at 298.15 K (vibrations below 60 cm^-1 counted as 60): 467.2 J/(mol K)
Rotational constants (GHz): 1.254, 0.462, 0.365

C=C[C@H](CCl)O/C=C\[C@@H]1CO1, C8H11ClO2:

Frequencies (harmonic, cm-1): 12, 48, 65, 82, 98, 122, 208, 236, 278, 301, 334, 348, 481, 556, 593, 634, 693, 753, 795, 830, 840, 895, 928, 954, 960, 962, 1012, 1019, 1074, 1093, 1101, 1157, 1166, 1178, 1203, 1236, 1267, 1278, 1282, 1321, 1356, 1368, 1396, 1450, 1474, 1475, 1529, 1692, 1725, 3015, 3095, 3105, 3154, 3161, 3165, 3167, 3173, 3200, 3209, 3253
Zero-point energy: 4.808 eV
Entropy at 298.15 K (vibrations below 60 cm^-1 counted as 60): 462.4 J/(mol K)
Rotational constants (GHz): 1.237, 0.499, 0.385

CC(=O)OCC(=O)SCC(=O)O, C6H8O5S:

Frequencies (harmonic, cm-1): 25, 33, 50, 63, 64, 93, 117, 188, 223, 281, 304, 319, 403, 458, 482, 501, 526, 603, 626, 646, 658, 796, 826, 858, 890, 910, 992, 1030, 1034, 1073, 1133, 1151, 1206, 1270, 1280, 1304, 1384, 1399, 1414, 1433, 1466, 1481, 1488, 1768, 1812, 1833, 3068, 3074, 3084, 3137, 3145, 3146, 3184, 3774
Zero-point energy: 3.937 eV
Entropy at 298.15 K (vibrations below 60 cm^-1 counted as 60): 490.3 J/(mol K)
Rotational constants (GHz): 1.786, 0.399, 0.377